## Electron affinities of radicals, calculated (gas phase, 298.15 K, ±0.5 kcal/mol)

radical: anion | electron affinity (kcal/mol)
- [C]#Cc1ccsc1: [C-]#Cc1ccsc1 | 72.1
- C[N]C(=O)NCS: C[N-]C(=O)NCS | 61.1
- CNC(=O)[N]CS: CNC(=O)[N-]CS | 62.0
- CNC(=O)NC[S]: CNC(=O)NC[S-] | 62.6
- [C]#CC(=O)C=CCO: [C-]#CC(=O)C=CCO | 91.6
- C#CC(=O)C=CC[O]: C#CC(=O)C=CC[O-] | 58.8
- [NH]c1cocc1CO: [NH-]c1cocc1CO | 39.6
- Nc1cocc1C[O]: Nc1cocc1C[O-] | 55.2
- [NH]c1cscc1Br: [NH-]c1cscc1Br | 38.9
- CC#CC=CC=C[O]: CC#CC=CC=C[O-] | 47.2
- CC#C[CH]C(=O)N=[N+]=[N-]: CC#C[CH-]C(=O)N=[N+]=[N-] | 53.9
- C=CCC([O])CC#N: C=CCC([O-])CC#N | 63.6
- C=CCC(O)[CH]C#N: C=CCC(O)[CH-]C#N | 45.3
- CCCSC(=O)[CH]F: CCCSC(=O)[CH-]F | 46.3
- [O]C(=O)Nc1nnno1: O=C([O-])Nc1nnno1 | 106.4
- O=C(O)[N]c1nnno1: O=C(O)[N-]c1nnno1 | 102.0
- COCC1[N]C1CO: COCC1[N-]C1CO | 37.4
- COCC1NC1C[O]: COCC1NC1C[O-] | 55.0